Calculated proton affinities (isolated molecules, 298.15 K, ±0.02 eV):

**CN(C)CS(=O)(=O)NCS**

ion formed: atom | proton affinity (eV)
C[NH+](C)CS(=O)(=O)NCS: N | 9.692
CN(C)CS(=O)(=O)NC[SH2+]: S | 8.448

**CN(C)CS(=O)(=O)NCS(C)(=O)=O**

C[NH+](C)CS(=O)(=O)NCS(C)(=O)=O: N | 9.930
CN(C)CS(=O)(=O)NCS(C)(=O)=[OH+]: O | 8.713

**CNS(=O)(=O)CBr**

CNS(=O)(=[OH+])CBr: O | 8.153

**CNS(=O)(=O)CC(C)=O**

CNS(=O)(=O)CC(C)=[OH+]: O | 8.628
CNS(=O)(=[OH+])CC(C)=O: O | 8.609

**CNS(=O)(=O)CC(C)C**

CNS(=O)(=[OH+])CC(C)C: O | 8.558

**CNS(=O)(=O)CC(F)(F)F**

CNS(=O)(=[OH+])CC(F)(F)F: O | 8.053

**CNS(=O)(=O)CC(N)=O**

CNS(=O)(=O)CC(N)=[OH+]: O | 9.024

**CNS(=O)(=O)CC1CC1**

CNS(=O)(=[OH+])CC1CC1: O | 8.562